## Calculated conformers (gas phase, atoms numbered as in the SMILES, hydrogens last, ±0.4 kJ/mol)

### C[C@@]1(CC(F)(F)F)CN[C@H](Cc2cn[nH]n2)C1

{"conformer": "1", "shape": "C1-C2-C3-C4 -59°; C2-C3-C4-F5 67°; N9-C10-C11-C12 66°; C10-C11-C12-C13 -73°", "energy_above_the_lowest_kj_per_mol": 0.0}
{"conformer": "2", "shape": "C1-C2-C3-C4 57°; C2-C3-C4-F5 51°; N9-C10-C11-C12 -57°; C10-C11-C12-C13 -98°", "energy_above_the_lowest_kj_per_mol": 0.3}
{"conformer": "3", "shape": "C1-C2-C3-C4 57°; C2-C3-C4-F5 170°; N9-C10-C11-C12 64°; C10-C11-C12-C13 100°", "energy_above_the_lowest_kj_per_mol": 1.9}
{"conformer": "4", "shape": "C1-C2-C3-C4 56°; C2-C3-C4-F5 49°; N9-C10-C11-C12 -178°; C10-C11-C12-C13 123°", "energy_above_the_lowest_kj_per_mol": 2.3}
{"conformer": "5", "shape": "C1-C2-C3-C4 -57°; C2-C3-C4-F5 -51°; N9-C10-C11-C12 -178°; C10-C11-C12-C13 -80°", "energy_above_the_lowest_kj_per_mol": 2.7}

### C[C@@]1(CC(N)=O)C[C@@H]2N[C@@H]2O1

{"conformer": "1", "shape": "C1-C2-C3-C4 -52°; C2-C3-C4-N5 -59°; C3-C4-N5-H17 173°; hydrogen bond N5-H···O11 2.08 Å", "energy_above_the_lowest_kj_per_mol": 0.0}
{"conformer": "2", "shape": "C1-C2-C3-C4 171°; C2-C3-C4-N5 57°; C3-C4-N5-H17 -21°; hydrogen bond N5-H···O11 2.14 Å", "energy_above_the_lowest_kj_per_mol": 4.8}
{"conformer": "3", "shape": "C1-C2-C3-C4 -51°; C2-C3-C4-N5 -60°; C3-C4-N5-H17 173°; hydrogen bond N5-H···O11 2.09 Å", "energy_above_the_lowest_kj_per_mol": 7.5}

### C[C@@]1(C[C@H]2N[C@]2(C#N)B(O)O)CC[C@@H](O)CN1

{"conformer": "1", "shape": "C1-C2-C3-C4 -60°; C2-C3-C4-N5 -165°; N5-C6-B9-O10 -3°; C6-B9-O10-H25 7°; C6-B9-O11-H26 1°; C1 on C2 axial; C3 on C2 equatorial; O15 on C14 equatorial; hydrogen bond O10-H···N5 2.24 Å", "energy_above_the_lowest_kj_per_mol": 0.0}
{"conformer": "2", "shape": "C1-C2-C3-C4 -60°; C2-C3-C4-N5 -165°; N5-C6-B9-O10 -180°; C6-B9-O10-H25 1°; C6-B9-O11-H26 7°; C1 on C2 axial; C3 on C2 equatorial; O15 on C14 equatorial; hydrogen bond O11-H···N5 2.24 Å", "energy_above_the_lowest_kj_per_mol": 0.7}
{"conformer": "3", "shape": "C1-C2-C3-C4 180°; C2-C3-C4-N5 -168°; N5-C6-B9-O10 -4°; C6-B9-O10-H25 7°; C6-B9-O11-H26 179°; C1 on C2 axial; C3 on C2 equatorial; O15 on C14 equatorial; hydrogen bond O10-H···N5 2.20 Å", "energy_above_the_lowest_kj_per_mol": 2.8}
{"conformer": "4", "shape": "C1-C2-C3-C4 -59°; C2-C3-C4-N5 -164°; N5-C6-B9-O10 144°; C6-B9-O10-H25 -1°; C6-B9-O11-H26 -180°; C1 on C2 axial; C3 on C2 equatorial; O15 on C14 equatorial", "energy_above_the_lowest_kj_per_mol": 6.4}
{"conformer": "5", "shape": "C1-C2-C3-C4 -53°; C2-C3-C4-N5 96°; N5-C6-B9-O10 155°; C6-B9-O10-H25 -2°; C6-B9-O11-H26 -179°", "energy_above_the_lowest_kj_per_mol": 7.0}

### C[C@@]1(CC/C=N\O)COCN1

{"conformer": "1", "shape": "C1-C2-C3-C4 -65°; C2-C3-C4-C5 -177°; C3-C4-C5-N6 -84°; C5-N6-O7-H20 -179°", "energy_above_the_lowest_kj_per_mol": 0.0}
{"conformer": "2", "shape": "C1-C2-C3-C4 -67°; C2-C3-C4-C5 -173°; C3-C4-C5-N6 79°; C5-N6-O7-H20 178°", "energy_above_the_lowest_kj_per_mol": 0.3}
{"conformer": "3", "shape": "C1-C2-C3-C4 -70°; C2-C3-C4-C5 -77°; C3-C4-C5-N6 -76°; C5-N6-O7-H20 -178°", "energy_above_the_lowest_kj_per_mol": 0.4}
{"conformer": "4", "shape": "C1-C2-C3-C4 -60°; C2-C3-C4-C5 -170°; C3-C4-C5-N6 78°; C5-N6-O7-H20 178°", "energy_above_the_lowest_kj_per_mol": 1.2}
{"conformer": "5", "shape": "C1-C2-C3-C4 -58°; C2-C3-C4-C5 -176°; C3-C4-C5-N6 -81°; C5-N6-O7-H20 -178°", "energy_above_the_lowest_kj_per_mol": 2.3}

### C[C@@]1(CCCc2ccncc2)CC[C@@H](B(O)O)CN1

{"conformer": "1", "shape": "C1-C2-C3-C4 -177°; C2-C3-C4-C5 178°; C3-C4-C5-C6 65°; C4-C5-C6-C7 -105°; C13-C14-B15-O16 85°; C1 on C2 axial; C3 on C2 equatorial; B15 on C14 equatorial", "energy_above_the_lowest_kj_per_mol": 0.0}
{"conformer": "2", "shape": "C1-C2-C3-C4 -61°; C2-C3-C4-C5 -179°; C3-C4-C5-C6 -65°; C4-C5-C6-C7 100°; C13-C14-B15-O16 46°; C1 on C2 axial; C3 on C2 equatorial; B15 on C14 equatorial", "energy_above_the_lowest_kj_per_mol": 0.2}
{"conformer": "3", "shape": "C1-C2-C3-C4 -62°; C2-C3-C4-C5 -174°; C3-C4-C5-C6 -179°; C4-C5-C6-C7 91°; C13-C14-B15-O16 154°; C1 on C2 equatorial; C3 on C2 axial; B15 on C14 axial", "energy_above_the_lowest_kj_per_mol": 0.5}
{"conformer": "4", "shape": "C1-C2-C3-C4 177°; C2-C3-C4-C5 162°; C3-C4-C5-C6 -64°; C4-C5-C6-C7 111°; C13-C14-B15-O16 179°; C1 on C2 axial; C3 on C2 equatorial; B15 on C14 equatorial", "energy_above_the_lowest_kj_per_mol": 6.8}
{"conformer": "5", "shape": "C1-C2-C3-C4 166°; C2-C3-C4-C5 66°; C3-C4-C5-C6 178°; C4-C5-C6-C7 89°; C13-C14-B15-O16 -64°; C1 on C2 axial; C3 on C2 equatorial; B15 on C14 equatorial", "energy_above_the_lowest_kj_per_mol": 15.7}

### C[C@@]1(CCCc2cnccn2)CO[C@@H]2CC[C@H](/C=N\O)C[C@@H]2C1

{"conformer": "1", "shape": "C1-C2-C3-C4 169°; C2-C3-C4-C5 154°; C3-C4-C5-C6 -69°; C4-C5-C6-C7 131°; C16-C17-C18-N19 75°", "energy_above_the_lowest_kj_per_mol": 0.0}
{"conformer": "2", "shape": "C1-C2-C3-C4 -68°; C2-C3-C4-C5 -177°; C3-C4-C5-C6 176°; C4-C5-C6-C7 109°; C16-C17-C18-N19 156°", "energy_above_the_lowest_kj_per_mol": 9.8}
{"conformer": "3", "shape": "C1-C2-C3-C4 173°; C2-C3-C4-C5 -173°; C3-C4-C5-C6 65°; C4-C5-C6-C7 72°; C16-C17-C18-N19 82°", "energy_above_the_lowest_kj_per_mol": 12.9}
{"conformer": "4", "shape": "C1-C2-C3-C4 -171°; C2-C3-C4-C5 -169°; C3-C4-C5-C6 -62°; C4-C5-C6-C7 -77°; C16-C17-C18-N19 157°", "energy_above_the_lowest_kj_per_mol": 14.6}
{"conformer": "5", "shape": "C1-C2-C3-C4 61°; C2-C3-C4-C5 177°; C3-C4-C5-C6 178°; C4-C5-C6-C7 8°; C16-C17-C18-N19 157°", "energy_above_the_lowest_kj_per_mol": 15.2}